**Computed bond dissociation enthalpies (gas phase, 298.15 K, ±3 kJ/mol)**

**O=[N+]([O-])c1cc2cccc(S)c2[nH]1**

{"bond": "C-H", "radicals_formed": "O=[N+]([O-])c1[c]c2cccc(S)c2[nH]1 + [H]", "bond_dissociation_enthalpy_kj_per_mol": 509.9}
{"bond": "C-H", "radicals_formed": "O=[N+]([O-])c1cc2cc[c]c(S)c2[nH]1 + [H]", "bond_dissociation_enthalpy_kj_per_mol": 477.2}
{"bond": "C-H", "radicals_formed": "O=[N+]([O-])c1cc2[c]ccc(S)c2[nH]1 + [H]", "bond_dissociation_enthalpy_kj_per_mol": 476.7}
{"bond": "C-H", "radicals_formed": "O=[N+]([O-])c1cc2c[c]cc(S)c2[nH]1 + [H]", "bond_dissociation_enthalpy_kj_per_mol": 474.5}
{"bond": "N-H", "radicals_formed": "O=[N+]([O-])C1=Cc2cccc(S)c2[N]1 + [H]", "bond_dissociation_enthalpy_kj_per_mol": 384.0}
{"bond": "C-S", "radicals_formed": "O=[N+]([O-])c1cc2ccc[c]c2[nH]1 + [SH]", "bond_dissociation_enthalpy_kj_per_mol": 377.1}
{"bond": "C-N", "radicals_formed": "O=[N+][O-] + Sc1cccc2c[c][nH]c12", "bond_dissociation_enthalpy_kj_per_mol": 329.5}
{"bond": "S-H", "radicals_formed": "O=[N+]([O-])c1cc2cccc([S])c2[nH]1 + [H]", "bond_dissociation_enthalpy_kj_per_mol": 324.4}

**O=[N+]([O-])c1cccc2cc(-c3ccccc3)[nH]c12**

{"bond": "C-C", "radicals_formed": "O=[N+]([O-])c1cccc2c[c][nH]c12 + [c]1ccccc1", "bond_dissociation_enthalpy_kj_per_mol": 531.0}
{"bond": "C-H", "radicals_formed": "O=[N+]([O-])c1cccc2[c]c(-c3ccccc3)[nH]c12 + [H]", "bond_dissociation_enthalpy_kj_per_mol": 502.6}
{"bond": "C-H", "radicals_formed": "O=[N+]([O-])c1[c]ccc2cc(-c3ccccc3)[nH]c12 + [H]", "bond_dissociation_enthalpy_kj_per_mol": 484.4}
{"bond": "C-H", "radicals_formed": "O=[N+]([O-])c1c[c]cc2cc(-c3ccccc3)[nH]c12 + [H]", "bond_dissociation_enthalpy_kj_per_mol": 476.1}
{"bond": "C-H", "radicals_formed": "O=[N+]([O-])c1cc[c]c2cc(-c3ccccc3)[nH]c12 + [H]", "bond_dissociation_enthalpy_kj_per_mol": 474.9}
{"bond": "C-H", "radicals_formed": "O=[N+]([O-])c1cccc2cc(-c3cc[c]cc3)[nH]c12 + [H]", "bond_dissociation_enthalpy_kj_per_mol": 473.6}
{"bond": "C-H", "radicals_formed": "O=[N+]([O-])c1cccc2cc(-c3[c]cccc3)[nH]c12 + [H]", "bond_dissociation_enthalpy_kj_per_mol": 473.0}
{"bond": "C-H", "radicals_formed": "O=[N+]([O-])c1cccc2cc(-c3c[c]ccc3)[nH]c12 + [H]", "bond_dissociation_enthalpy_kj_per_mol": 472.2}
{"bond": "N-H", "radicals_formed": "O=[N+]([O-])c1cccc2c1[N]C(c1ccccc1)=C2 + [H]", "bond_dissociation_enthalpy_kj_per_mol": 417.7}
{"bond": "C-N", "radicals_formed": "O=[N+][O-] + [c]1cccc2cc(-c3ccccc3)[nH]c12", "bond_dissociation_enthalpy_kj_per_mol": 327.1}

**O=[N+]([O-])c1cccc2cc(C(F)(F)F)[nH]c12**

{"bond": "C-H", "radicals_formed": "O=[N+]([O-])c1cccc2[c]c(C(F)(F)F)[nH]c12 + [H]", "bond_dissociation_enthalpy_kj_per_mol": 507.8}
{"bond": "C-F", "radicals_formed": "O=[N+]([O-])c1cccc2cc([C](F)F)[nH]c12 + [F]", "bond_dissociation_enthalpy_kj_per_mol": 488.0}
{"bond": "C-H", "radicals_formed": "O=[N+]([O-])c1[c]ccc2cc(C(F)(F)F)[nH]c12 + [H]", "bond_dissociation_enthalpy_kj_per_mol": 482.1}
{"bond": "C-C", "radicals_formed": "O=[N+]([O-])c1cccc2c[c][nH]c12 + F[C](F)F", "bond_dissociation_enthalpy_kj_per_mol": 479.0}
{"bond": "C-H", "radicals_formed": "O=[N+]([O-])c1c[c]cc2cc(C(F)(F)F)[nH]c12 + [H]", "bond_dissociation_enthalpy_kj_per_mol": 477.4}
{"bond": "C-H", "radicals_formed": "O=[N+]([O-])c1cc[c]c2cc(C(F)(F)F)[nH]c12 + [H]", "bond_dissociation_enthalpy_kj_per_mol": 476.6}
{"bond": "N-H", "radicals_formed": "O=[N+]([O-])c1cccc2c1[N]C(C(F)(F)F)=C2 + [H]", "bond_dissociation_enthalpy_kj_per_mol": 431.5}
{"bond": "C-N", "radicals_formed": "O=[N+][O-] + FC(F)(F)c1cc2ccc[c]c2[nH]1", "bond_dissociation_enthalpy_kj_per_mol": 319.0}